Computed reaction enthalpies from bond strengths (isolated molecules, 298.15 K, bond dissociation enthalpies in kJ/mol, from a machine-learned potential, ±3 kJ/mol):

CC(=O)Oc1cc(S)nc(C(C)(C)C)c1 + C → CC(C)=O + CC(C)(C)c1cc(O)cc(S)n1; broken C-O in CC(=O)Oc1cc(S)nc(C(C)(C)C)c1 342, C-H in C 438; formed C-C in CC(C)=O 352, O-H in CC(C)(C)c1cc(O)cc(S)n1 397; ΔH 780 - 749 = 31 kJ/mol